## Conformers (calculated, isolated molecules, atoms numbered as in the SMILES, hydrogens last, from a machine-learned potential, ±0.4 kJ/mol)

### CC(C)(S)[C@@]12NCN[C@@]13CCN[C@H]3CN2

| conformer | shape | relative energy (kJ/mol) |
| --- | --- | --- |
| 1 | C1-C2-S4-H22 53°; C1-C2-C5-N6 -61° | 0.00 |
| 2 | C1-C2-S4-H22 -64°; C1-C2-C5-N6 55° | 2.41 |
| 3 | C1-C2-S4-H22 -149°; C1-C2-C5-N6 58° | 8.36 |
| 4 | C1-C2-S4-H22 77°; C1-C2-C5-N6 -56° | 9.05 |
| 5 | C1-C2-S4-H22 -66°; C1-C2-C5-N6 172° | 11.07 |

### CC(C)(S[C@@H]1CCc2cnccc2[C@@H]1C(F)F)c1nncs1

| conformer | shape | relative energy (kJ/mol) |
| --- | --- | --- |
| 1 | C1-C2-S4-C5 -173°; C2-S4-C5-C6 -140°; C13-C14-C15-F16 -50°; C1-C2-C18-N19 -146° | 0.00 |
| 2 | C1-C2-S4-C5 47°; C2-S4-C5-C6 -168°; C13-C14-C15-F16 70°; C1-C2-C18-N19 -9° | 2.03 |
| 3 | C1-C2-S4-C5 157°; C2-S4-C5-C6 -170°; C13-C14-C15-F16 -49°; C1-C2-C18-N19 142° | 3.31 |
| 4 | C1-C2-S4-C5 -167°; C2-S4-C5-C6 -68°; C13-C14-C15-F16 -51°; C1-C2-C18-N19 110° | 8.08 |
| 5 | C1-C2-S4-C5 64°; C2-S4-C5-C6 -99°; C13-C14-C15-F16 69°; C1-C2-C18-N19 10° | 9.49 |